## Computed effects of one substituent (gas phase, 298.15 K, from a machine-learned potential, ±2 kJ/mol)

### Bond dissociation enthalpy

substituent: molecule | product | bond dissociation enthalpy (kJ/mol)
dimethylphosphino: C=CC(OC(=O)CP(C)C)SC | C=CC([O])SC + CP(C)C[C]=O | 395.2
isopropyl: C=CC(OC(=O)CC(C)C)SC | C=CC([O])SC + CC(C)C[C]=O | 400.3
H: C=CC(OC(C)=O)SC | C=CC([O])SC + C[C]=O | 395.0
methylthio: C=CC(OC(=O)CSC)SC | C=CC([O])SC + CSC[C]=O | 400.7
4-methoxyphenyl: C=CC(OC(=O)Cc1ccc(OC)cc1)SC | C=CC([O])SC + COc1ccc(C[C]=O)cc1 | 404.1
cyano: C=CC(OC(=O)CC#N)SC | C=CC([O])SC + N#CC[C]=O | 404.6

### Oxime formation with NO

substituent: molecule | product | reaction enthalpy (kJ/mol)
ethyl: C#CCC(=O)c1cccc(CC)c1 | C#CCC(=NO)c1cccc(CC)c1 + O | -41.5
bromo: C#CCC(=O)c1cccc(Br)c1 | C#CCC(=NO)c1cccc(Br)c1 + O | -43.6
dimethylamino: C#CCC(=O)c1cccc(N(C)C)c1 | C#CCC(=NO)c1cccc(N(C)C)c1 + O | -40.3
H: C#CCC(=O)c1ccccc1 | C#CCC(=NO)c1ccccc1 + O | -41.9
vinyl: C#CCC(=O)c1cccc(C=C)c1 | C#CCC(=NO)c1cccc(C=C)c1 + O | -41.5
tert-butyl: C#CCC(=O)c1cccc(C(C)(C)C)c1 | C#CCC(=NO)c1cccc(C(C)(C)C)c1 + O | -41.3
aminomethyl: C#CCC(=O)c1cccc(CN)c1 | C#CCC(=NO)c1cccc(CN)c1 + O | -41.1
trifluoromethyl: C#CCC(=O)c1cccc(C(F)(F)F)c1 | C#CCC(=NO)c1cccc(C(F)(F)F)c1 + O | -43.9

### Proton affinity

substituent: molecule | product | proton affinity (kJ/mol)
4-nitrophenyl: N#CC(O)Cc1ccc([N+](=O)[O-])cc1 | [NH+]#CC(O)Cc1ccc([N+](=O)[O-])cc1 | 768.9
nitro: N#CC(O)C[N+](=O)[O-] | [NH+]#CC(O)C[N+](=O)[O-] | 756.4
trifluoromethoxy: N#CC(O)COC(F)(F)F | [NH+]#CC(O)COC(F)(F)F | 761.4
cyanomethyl: N#CCCC(O)C#N | N#CCCC(O)C#[NH+] | 776.8
methoxycarbonyl: COC(=O)CC(O)C#N | COC(=O)CC(O)C#[NH+] | 796.2
allyl: C=CCCC(O)C#N | C=CCCC(O)C#[NH+] | 788.1
4-(trifluoromethyl)phenyl: N#CC(O)Cc1ccc(C(F)(F)F)cc1 | [NH+]#CC(O)Cc1ccc(C(F)(F)F)cc1 | 778.0
H: CC(O)C#N | CC(O)C#[NH+] | 777.4